Isomers of C14H20N2OS, calculated (isolated molecules, 298.15 K, ±0.3 kcal/mol):

| isomer | enthalpy above the lowest of these (kcal/mol) |
| --- | --- |
| C[C@@]12CC[C@@H]1CCCC[C@H]2NC(=O)c1cscn1 | 0.0 |
| C[C@@]12CC[C@@H]1CCCC[C@@H]2NC(=O)c1cscn1 | 1.1 |
| C[C@@]12CC[C@H]1CCCC[C@H]2NC(=O)c1cscn1 | 1.8 |
| C[C@@]12CC[C@H]1CCCC[C@@H]2NC(=O)c1cscn1 | 2.7 |